Geometry (computed, gas phase, Å, at the energy minimum)

O=C(O[C@H]1CCCN1C(F)F)n1ccnc1, C9H11F2N3O2

27
O=C(O[C@H]1CCCN1C(F)F)n1ccnc1
F -2.068 -2.129 2.336
C -0.686 0.416 2.574
F -3.201 -0.402 1.680
C 0.213 -0.925 0.805
C -0.111 -0.436 -1.469
H -1.247 1.346 2.582
O -1.011 -1.229 -1.555
O 0.632 -0.199 -0.392
H 1.264 0.787 3.477
H -1.071 -0.322 -4.026
C 1.313 1.315 -2.564
C -0.256 0.340 -3.793
H 1.946 2.554 -4.253
C 1.306 1.800 -3.832
H -2.281 -1.651 0.407
C -2.128 -1.156 1.360
H 0.080 -1.964 0.519
H 2.281 -0.630 1.399
N 0.300 0.366 -2.533
N -0.981 -0.350 1.349
C 0.822 0.619 2.499
C 1.291 -0.676 1.842
H 1.262 -1.495 2.561
N 0.323 1.185 -4.593
H -0.957 -0.165 3.459
H 1.057 1.470 1.861
H 1.908 1.531 -1.699

Rotational constants (GHz): 1.061, 0.300, 0.261

O=C(O[C@H]1CCCN1/C=C\c1ccccc1)c1ncn[nH]1, C15H16N4O2

37
O=C(O[C@H]1CCCN1/C=C\c1ccccc1)c1ncn[nH]1
H 0.334 -1.408 3.497
H -2.973 4.031 1.355
H -0.923 -3.109 2.445
N -0.062 3.548 0.379
C -0.412 2.328 0.815
H -2.366 -2.007 -1.561
H -1.685 -3.207 0.265
C -0.743 1.690 -2.627
H 1.521 -2.703 3.677
O 1.663 1.396 0.255
H 2.270 -0.448 2.342
H 0.520 -3.980 1.909
C -2.008 3.640 1.086
H -2.339 0.774 -1.521
H -1.249 2.644 -2.706
C 1.844 -1.372 1.961
C -0.723 -0.601 -1.833
C -1.033 -2.406 -0.059
C 1.162 0.294 -3.071
C 0.550 1.211 0.694
C -1.362 0.637 -1.965
H 1.385 -0.908 -0.139
O 0.053 0.055 1.099
C 0.541 -0.760 -2.408
H 1.006 2.343 -3.692
N 0.062 -2.260 0.776
N -1.649 2.346 1.277
C 0.086 -2.988 2.052
H 2.143 0.152 -3.503
H 0.810 3.817 -0.041
N -1.077 4.410 0.538
C 0.957 -2.119 2.956
H 1.030 -1.724 -2.343
C -1.409 -1.714 -1.148
H 2.656 -2.008 1.607
C 0.896 -1.115 0.807
C 0.524 1.523 -3.179

Rotational constants (GHz): 0.443, 0.294, 0.226